# Binding of pairs of molecules (computed, gas phase, best geometry found, against the relaxed molecules far apart, ±0.4 kJ/mol)

pair                       interaction energy (kJ/mol)  closest contact
C/C(O)=C/S with Nc1ccccc1  -27                          O···H 2.42 Å